Calculated electron affinities of radicals (isolated molecules, 298.15 K, from a machine-learned potential, ±0.5 kcal/mol):

radical: anion | electron affinity (kcal/mol)
- CCCSS[CH]C(=O)O: CCCSS[CH-]C(=O)O | 56.2
- CCCSSCC([O])=O: CCCSSCC(=O)[O-] | 88.6